Computed reaction enthalpies from bond strengths (isolated molecules, 298.15 K, bond dissociation enthalpies in kcal/mol, ±0.6 kcal/mol)

COC(=O)C(CN)CS(C)=O + hydrogen peroxide (OO) -> hydroxylamine (NO) + COC(=O)C(CO)CS(C)=O: ΔH -23.8 kcal/mol
  broken: N-C in COC(=O)C(CN)CS(C)=O 88.1, O-O in hydrogen peroxide (OO) 50.1
  formed: N-O in hydroxylamine (NO) 63.6, C-O in COC(=O)C(CO)CS(C)=O 98.4